Conformers (calculated, gas phase, atoms numbered as in the SMILES, hydrogens last, machine-learned potential, ±0.1 kcal/mol):

CO[C@H]1[C@@H](CSc2ccccc2)C[C@H](S(C)(=O)=O)[C@H]1[N+](=O)[O-]

{"conformer": "1", "shape": "C1-O2-C3-C4 127°; C3-C4-C5-S6 -62°; C4-C5-S6-C7 -59°; C5-S6-C7-C8 118°; C13-C14-S15-C16 177°", "energy_above_the_lowest_kcal_per_mol": 0.00}
{"conformer": "2", "shape": "C1-O2-C3-C4 155°; C3-C4-C5-S6 -71°; C4-C5-S6-C7 87°; C5-S6-C7-C8 -127°; C13-C14-S15-C16 179°", "energy_above_the_lowest_kcal_per_mol": 0.02}
{"conformer": "3", "shape": "C1-O2-C3-C4 136°; C3-C4-C5-S6 -58°; C4-C5-S6-C7 -55°; C5-S6-C7-C8 123°; C13-C14-S15-C16 76°", "energy_above_the_lowest_kcal_per_mol": 1.10}
{"conformer": "4", "shape": "C1-O2-C3-C4 135°; C3-C4-C5-S6 -59°; C4-C5-S6-C7 -54°; C5-S6-C7-C8 -50°; C13-C14-S15-C16 76°", "energy_above_the_lowest_kcal_per_mol": 1.15}

CO[C@H]1[C@@H](CSc2ccccc2)C[C@H](S(C)(=O)=O)[C@@H]1[N+](=O)[O-]

{"conformer": "1", "shape": "C1-O2-C3-C4 165°; C3-C4-C5-S6 -72°; C4-C5-S6-C7 85°; C5-S6-C7-C8 -127°; C13-C14-S15-C16 -41°", "energy_above_the_lowest_kcal_per_mol": 0.00}
{"conformer": "2", "shape": "C1-O2-C3-C4 135°; C3-C4-C5-S6 -64°; C4-C5-S6-C7 -66°; C5-S6-C7-C8 -83°; C13-C14-S15-C16 146°", "energy_above_the_lowest_kcal_per_mol": 0.05}
{"conformer": "3", "shape": "C1-O2-C3-C4 159°; C3-C4-C5-S6 -59°; C4-C5-S6-C7 -64°; C5-S6-C7-C8 110°; C13-C14-S15-C16 -38°", "energy_above_the_lowest_kcal_per_mol": 0.09}
{"conformer": "4", "shape": "C1-O2-C3-C4 167°; C3-C4-C5-S6 -177°; C4-C5-S6-C7 59°; C5-S6-C7-C8 -112°; C13-C14-S15-C16 -31°", "energy_above_the_lowest_kcal_per_mol": 0.82}
{"conformer": "5", "shape": "C1-O2-C3-C4 154°; C3-C4-C5-S6 -60°; C4-C5-S6-C7 -68°; C5-S6-C7-C8 110°; C13-C14-S15-C16 -178°", "energy_above_the_lowest_kcal_per_mol": 1.00}

CO[C@H]1[C@H](Cc2cccc(F)c2)CC[C@H]1OCc1nc[nH]n1

{"conformer": "1", "shape": "C1-O2-C3-C4 166°; C3-C4-C5-C6 -54°; C4-C5-C6-C7 -94°; C14-C15-O16-C17 -167°; C15-O16-C17-C18 71°", "energy_above_the_lowest_kcal_per_mol": 0.00}
{"conformer": "2", "shape": "C1-O2-C3-C4 89°; C3-C4-C5-C6 56°; C4-C5-C6-C7 -140°; C14-C15-O16-C17 -152°; C15-O16-C17-C18 -57°", "energy_above_the_lowest_kcal_per_mol": 0.42}
{"conformer": "3", "shape": "C1-O2-C3-C4 78°; C3-C4-C5-C6 -70°; C4-C5-C6-C7 -95°; C14-C15-O16-C17 171°; C15-O16-C17-C18 63°", "energy_above_the_lowest_kcal_per_mol": 0.55}
{"conformer": "4", "shape": "C1-O2-C3-C4 165°; C3-C4-C5-C6 178°; C4-C5-C6-C7 -73°; C14-C15-O16-C17 -167°; C15-O16-C17-C18 71°", "energy_above_the_lowest_kcal_per_mol": 0.56}
{"conformer": "5", "shape": "C1-O2-C3-C4 -179°; C3-C4-C5-C6 179°; C4-C5-C6-C7 -75°; C14-C15-O16-C17 -82°; C15-O16-C17-C18 -77°", "energy_above_the_lowest_kcal_per_mol": 0.95}